Reaction energies (calculated, isolated molecules, 298.15 K, from a machine-learned potential, ±3 kJ/mol)

reaction,type,heat of reaction (kJ/mol)
OCC(CO)CCl + O -> OCC(CO)CO + Cl,exchange of chlorine for hydroxyl,25
OCC(CO)CCl + ClCl -> OCC(Cl)(CO)CCl + Cl,chlorination of a saturated carbon,-129
OCC(CO)CCl + ClCl -> OCC(CO)C(Cl)Cl + Cl,chlorination of a saturated carbon,-111
OCC(CO)CCl -> C=C(CO)CCl + O,loss of water,41
NC(=O)C1CCCC1C(=O)O + C -> CC1CCCC1C(N)=O + O=CO,exchange of groups with methane,48
NC(=O)C1CCCC1C(=O)O + CN -> CNC(=O)C1CCCC1C(N)=O + O,condensation of the acid with methylamine,-33
NC(=O)C1CCCC1C(=O)O + CO -> COC(=O)C1CCCC1C(N)=O + O,esterification with methanol,-22
NC(=O)C1CCCC1C(=O)O + ClCl -> NC(=O)C1(Cl)CCCC1C(=O)O + Cl,chlorination of a saturated carbon,-120
C=CC(OC=CC(=O)O)C(=O)O + CO -> C=CC(OC=CC(=O)O)C(=O)OC + O,esterification with methanol,-29
C=CC(OC=CC(=O)O)C(=O)O + Cl -> C=CC(OCC(Cl)C(=O)O)C(=O)O,addition of hydrogen chloride to the C=C bond,-23
C=CC(OC=CC(=O)O)C(=O)O + CO -> C=CC(OC=CC(=O)OC)C(=O)O + O,esterification with methanol,-22
C=CC(OC=CC(=O)O)C(=O)O + O -> O=C(O)C=COC(CCO)C(=O)O,addition of water to the C=C bond,-52